# Geometry (calculated, isolated molecules, Å, at the energy minimum)

52
C17H31NO3
H 0.3688 -2.4287 0.2441
C -1.9972 -0.1107 3.8976
C 1.3106 2.2905 -1.6373
H -3.2272 0.4635 2.2273
H -1.3362 -2.1751 -0.1899
C 3.4030 1.0794 -3.2844
H -0.9062 -3.3812 4.2052
C 0.3663 0.0097 -1.0623
H 1.5037 3.0968 -3.6179
C -2.4082 -0.2324 2.4275
C 2.0629 3.1131 -2.6764
H -3.1432 -1.7713 1.0956
C -1.2694 0.1654 1.5056
H -0.6893 -1.3258 -2.3864
C -0.3514 -2.4186 -0.5847
H -1.5624 0.8725 4.0896
H 4.0460 2.6675 -1.9891
H 2.5987 -0.7774 -2.5605
H -0.8476 -1.1626 5.3953
C 2.6250 0.2670 -2.2527
H -2.5129 -2.7629 4.5562
H -3.8397 -1.8098 2.7076
H -1.1516 -2.6666 1.9872
H -0.9144 1.1644 1.7609
H -0.0684 -1.0949 3.8253
C -0.9486 0.7538 -0.7857
O -0.3688 -3.6842 -1.2336
C -1.6112 -2.5861 3.9626
H 3.9760 3.1256 -3.6821
C 1.2144 0.8231 -2.0578
H 0.6993 0.7938 -3.0301
C -1.0350 -1.2192 4.3211
H -2.8994 -0.1821 4.5117
H -0.8389 -4.3018 -0.6713
O -0.7374 2.0878 -0.3814
H -0.0292 3.8658 -1.0043
H 0.9701 -1.7918 -2.0927
C 3.4621 2.5551 -2.9073
H -1.5451 0.7506 -1.7089
H 0.9275 -0.0585 -0.1234
C -2.9102 -1.6539 2.1530
H -0.4274 -0.5287 1.5979
O -1.7679 0.1552 0.1701
H 2.1162 4.1564 -2.3566
H 2.9144 0.9757 -4.2578
H 4.4110 0.6769 -3.3933
H 3.1477 0.3021 -1.2904
C -0.0724 2.8429 -1.3756
C 0.0790 -1.3914 -1.6107
H 1.8626 2.3337 -0.6898
H -0.6615 2.8388 -2.3041
N -1.9871 -2.7113 2.5573

Structure: OCC[C@@H]1[C@@H](OC[C@@H]2CCCNC2)OC[C@@H]2CCCC[C@H]21

52
C17H31NO3
C 1.5452 1.4547 0.7235
H -0.7649 4.9463 0.9168
H -2.1113 -1.0710 3.6570
H 2.7481 -3.6284 -1.1918
H 2.4790 1.9543 0.9761
C -2.0813 3.6560 -0.1878
H 1.1547 -1.2994 -2.2361
H 1.1828 -4.0024 -5.0079
H -0.0607 -3.9765 -1.5011
H 2.2276 -1.3948 0.0126
H -1.8181 -0.2361 1.3735
N 2.0728 -3.9910 -3.1260
H 1.5949 -2.3873 -4.4407
C 1.2115 -3.3684 -4.1233
C -0.7804 4.4424 -0.0543
C -0.9681 0.3949 1.6529
C 0.2937 -0.4275 1.4037
C -1.1004 0.7597 3.1325
H -0.7868 -4.0992 -3.7375
H -0.2263 1.3160 3.4726
C -0.9433 1.6098 0.7126
O 0.2153 -0.9359 0.0999
C -2.1462 2.5373 0.8479
O -1.5556 -0.0609 5.3847
H -0.7274 5.2215 -0.8161
H -0.9773 -2.4794 -1.6315
H 0.3921 -1.2544 2.1122
C 1.2569 -1.8516 -0.2024
H -1.9680 1.4128 3.2570
H -2.1386 3.2222 -1.1905
H -0.9529 1.2091 -0.3081
C -1.3001 -0.4426 4.0415
H -0.4025 -1.0548 4.0893
C 0.3617 2.3941 0.8671
C -0.1009 -3.0084 -2.0037
H 0.4628 3.0814 -1.1611
C 2.4025 -3.0519 -2.0542
H -3.0719 1.9658 0.7404
H 0.3917 2.8338 1.8705
H 3.2098 -2.3614 -2.3335
H -0.6916 -2.3628 -3.9869
C -0.1905 -3.2133 -3.5214
H 1.1562 -2.7442 0.4289
C 0.4306 3.5211 -0.1583
H 1.6085 1.1036 -0.3124
C 1.1634 -2.2316 -1.6625
H -2.3331 0.5003 5.3897
H 1.3549 4.0897 -0.0305
H -2.1608 2.9872 1.8446
H -2.9384 4.3224 -0.0800
H 2.9199 -4.3381 -3.5515
O 1.4609 0.3371 1.6039

Structure: OCC[C@@H]1[C@@H](OC[C@@H]2CCCNC2)OC[C@H]2CCCC[C@@H]21

52
C17H31NO3
H 0.9982 2.2464 0.2231
H 0.7281 0.7909 2.8779
C -4.5578 0.9311 -1.8752
H -4.3846 -1.4047 -0.3436
H -0.0564 -2.9312 -0.6901
C 3.3369 2.8215 1.8248
H -2.9177 -1.2383 -3.8190
C 1.3750 1.2216 2.1075
C -3.8472 0.6648 -0.5576
H 0.9305 0.1655 -0.9537
O 0.5065 -3.7161 -0.6933
O -0.5589 -1.1940 -0.6029
H -2.6100 -2.3887 -1.6184
H -4.4239 -1.5081 -2.9286
H -4.7643 1.9946 -1.9926
H -2.8775 -0.9792 0.4608
C 2.2353 2.3103 2.7485
C 3.3187 0.6302 0.5947
H 1.1108 -3.6798 1.2888
C 0.4427 1.7698 1.0391
C -1.3025 -0.7221 -1.7331
O -0.3793 0.7367 0.5203
C 2.1366 -2.1103 0.2420
C 1.5034 -3.4965 0.2803
C 1.3139 -0.9693 0.8589
H 1.5984 3.1343 3.0793
H 3.9595 3.5414 2.3578
H -0.7961 -1.0528 -2.6450
C -3.4791 -0.9429 -2.9313
H 2.4141 -1.8766 -0.7897
C 0.3686 -0.2805 -0.1169
H 3.9410 -0.1908 0.2381
H 4.6850 1.1836 2.1582
C -2.7037 -1.3002 -1.6671
H -5.5232 0.3990 -1.8754
H 2.7008 1.8950 3.6467
H 2.8801 1.0925 -0.2936
H 4.9645 2.0268 0.6437
C 4.1827 1.6629 1.3118
H -0.2357 2.5105 1.4605
H -2.9501 1.2827 -0.5002
H -4.1377 0.7423 -3.8606
H 0.6703 -1.3830 1.6436
C 2.2236 0.0868 1.5201
H 2.7341 -0.4130 2.3520
H 3.0714 -2.1818 0.8061
N -3.7067 0.4979 -2.9799
H 2.2764 -4.2415 0.0929
C -3.4713 -0.8099 -0.4366
H -4.4924 0.9533 0.2736
H 2.9014 3.3545 0.9754
H -1.3323 0.3649 -1.7221

Structure: OCC[C@@H]1[C@@H](OC[C@H]2CCCNC2)OC[C@@H]2CCCC[C@@H]21

31
C9H14F3NO3S
H 0.2115 3.0768 -0.4486
H 0.9641 -1.3761 1.8923
C -0.7700 -1.0188 -1.0274
H 1.2312 -3.5259 0.8350
C 0.5612 -1.2876 -0.2633
O 1.0754 0.9363 0.8014
F 2.3117 1.7791 2.3546
H -0.3603 3.9938 -2.4888
H -2.2749 1.4553 -1.0983
H -0.6868 -3.9912 2.5441
O 0.2284 -3.7101 2.4679
H -2.8051 -0.7139 -0.2814
C 0.2739 -1.7774 1.1481
C -1.2972 1.5521 -0.6211
H -1.4522 3.6822 -0.4458
C 0.9442 0.2009 -0.4252
O -0.7171 3.1238 -2.3067
H 1.2610 -1.9611 -0.7601
C -0.3767 0.4816 -1.1762
H -2.2626 -2.3988 -0.3086
F 3.0964 0.1081 1.2359
H -1.4332 1.4250 0.4527
H -0.8557 -1.5312 -1.9838
H 1.8346 0.3643 -1.0277
F 2.9457 2.0396 0.3131
H -0.1648 0.7240 -2.2162
N 0.2983 -3.2389 1.1172
C 2.3303 1.2072 1.1649
C -1.9499 -1.3714 -0.1345
C -0.7778 2.9484 -0.8938
S -1.3837 -1.1961 1.5801

Structure: OCC[C@@H]1[C@@H]2CS[C@@H](NO)[C@@H]2[C@@H]1OC(F)(F)F

31
C9H14F3NO3S
C -1.3341 -0.0621 1.8519
C 0.3299 1.1085 0.2784
H 2.0372 -0.3943 -3.2155
O -1.0788 -2.2593 2.6296
H 1.0059 -2.4447 -3.5625
F 0.1515 3.8925 0.6722
H 0.8302 -0.1449 2.0156
C 0.0592 -0.0510 1.2536
N -1.4153 -0.9166 3.0213
H 0.5995 -0.2641 -4.2438
C 0.3116 0.3955 -2.2199
H -0.3944 -2.4897 3.2613
H -1.3129 -2.5790 0.1020
C 0.9500 -0.5199 -3.2407
C 0.9787 3.0861 1.3499
H 0.5749 1.4242 -2.4806
C 0.1889 -1.0378 0.0547
C 0.7733 0.1261 -0.8023
C -1.1898 -1.5810 -0.3081
S -2.4282 -0.4839 0.4465
H -1.3561 -1.6157 -1.3811
H -0.7762 0.3216 -2.2838
F 2.0447 3.7872 1.6932
F 0.3275 2.7351 2.4692
H -1.6287 0.9303 2.1976
H 1.8635 0.0620 -0.7709
O 0.6011 -1.8625 -2.9184
H -0.5740 1.6586 0.0146
H -2.3924 -0.9884 3.2865
O 1.3731 2.0312 0.6331
H 0.8802 -1.8641 0.1959

Structure: OCC[C@@H]1[C@@H]2CS[C@@H](NO)[C@@H]2[C@H]1OC(F)(F)F

31
C9H14F3NO3S
S -2.5549 -0.2397 -0.6189
H -0.5463 -3.2057 -0.5157
H -1.6194 -1.8113 -2.1760
H 0.7398 -1.2528 -1.8169
C -0.2441 0.7541 -1.5856
F 3.2997 -2.1040 1.2925
H 2.6051 3.0104 2.1766
F 1.2965 -2.1342 2.0826
H -1.0797 1.8582 0.9650
C 2.0268 -1.9237 0.9848
O 1.8824 -0.6966 0.4838
C -0.0891 2.1908 0.6458
H -2.1102 0.9494 -2.6583
O -2.4831 -3.3647 -0.4526
C -1.3346 -1.4791 -1.1724
H 0.2292 1.0917 -2.5056
H 0.9656 1.4460 2.3651
F 1.6810 -2.8861 0.1079
H -0.1248 -0.5175 0.9879
N -1.2987 -2.5838 -0.2371
C -1.7447 1.0237 -1.6347
C 0.5420 -0.2854 0.1593
H 1.5352 1.4759 -0.5560
C 0.5205 1.1752 -0.2980
H 0.2609 3.0572 2.5801
H -2.8977 -3.3625 0.4131
C -0.0061 -0.7393 -1.2124
O 1.9939 2.9949 1.4392
H -2.0132 2.0057 -1.2490
C 0.7747 2.4039 1.8705
H -0.2070 3.1493 0.1351

Structure: OCC[C@@H]1[C@@H]2CS[C@H](NO)[C@@H]2[C@H]1OC(F)(F)F